Conformers, calculated (gas phase, atoms numbered as in the SMILES, hydrogens last, ±0.1 kcal/mol)

**COc1ccc(/C=C/C=C\C=C/CN)cc1**

{"conformer": "1", "shape": "C1-O2-C3-C4 0°; C5-C6-C7-C8 -178°; C7-C8-C9-C10 -180°; C9-C10-C11-C12 -180°; C11-C12-C13-N14 -115°", "delta_e_kcal_per_mol": 0.00}
{"conformer": "2", "shape": "C1-O2-C3-C4 0°; C5-C6-C7-C8 178°; C7-C8-C9-C10 179°; C9-C10-C11-C12 -178°; C11-C12-C13-N14 -127°", "delta_e_kcal_per_mol": 0.03}
{"conformer": "3", "shape": "C1-O2-C3-C4 -1°; C5-C6-C7-C8 -1°; C7-C8-C9-C10 180°; C9-C10-C11-C12 180°; C11-C12-C13-N14 126°", "delta_e_kcal_per_mol": 0.22}
{"conformer": "4", "shape": "C1-O2-C3-C4 178°; C5-C6-C7-C8 6°; C7-C8-C9-C10 -172°; C9-C10-C11-C12 56°; C11-C12-C13-N14 -126°", "delta_e_kcal_per_mol": 2.00}

**COc1ccc(/C=C/C=C\C=C\CN)cc1**

{"conformer": "1", "shape": "C1-O2-C3-C4 -179°; C5-C6-C7-C8 5°; C7-C8-C9-C10 -179°; C9-C10-C11-C12 178°; C11-C12-C13-N14 -125°", "delta_e_kcal_per_mol": 0.00}
{"conformer": "2", "shape": "C1-O2-C3-C4 1°; C5-C6-C7-C8 -179°; C7-C8-C9-C10 -179°; C9-C10-C11-C12 178°; C11-C12-C13-N14 -8°", "delta_e_kcal_per_mol": 0.13}
{"conformer": "3", "shape": "C1-O2-C3-C4 -180°; C5-C6-C7-C8 171°; C7-C8-C9-C10 179°; C9-C10-C11-C12 -180°; C11-C12-C13-N14 -123°", "delta_e_kcal_per_mol": 0.21}
{"conformer": "4", "shape": "C1-O2-C3-C4 1°; C5-C6-C7-C8 -176°; C7-C8-C9-C10 -179°; C9-C10-C11-C12 180°; C11-C12-C13-N14 -119°", "delta_e_kcal_per_mol": 1.62}
{"conformer": "5", "shape": "C1-O2-C3-C4 180°; C5-C6-C7-C8 -176°; C7-C8-C9-C10 -179°; C9-C10-C11-C12 -180°; C11-C12-C13-N14 -119°", "delta_e_kcal_per_mol": 1.81}